Calculated conformers (gas phase, atoms numbered as in the SMILES, hydrogens last, from a machine-learned potential, ±0.1 kcal/mol)

O=[N+]([O-])[C@H]1C[C@@H]2CCNCS[C@H]2[C@]1(F)/C=N\O

conformer,shape,relative energy (kcal/mol)
1,O1-N2-C4-C5 170°; C12-C13-C15-N16 -63°; C15-N16-O17-H31 -180°,0.00
2,O1-N2-C4-C5 167°; C12-C13-C15-N16 -63°; C15-N16-O17-H31 -178°,1.05
3,O1-N2-C4-C5 -7°; C12-C13-C15-N16 -63°; C15-N16-O17-H31 -179°,1.97
4,O1-N2-C4-C5 -6°; C12-C13-C15-N16 -62°; C15-N16-O17-H31 -180°,2.05

O=[N+]([O-])[C@H]1C[C@H]2CN[C@H]2CC[C@@H]1[C@H](O)c1ccc[nH]1

conformer,shape,relative energy (kcal/mol)
1,O1-N2-C4-C5 -56°; C11-C12-C13-O14 63°; C12-C13-O14-H34 -169°; C12-C13-C15-C16 93°; hydrogen bond N19-H···O3 2.11 Å,0.00
2,O1-N2-C4-C5 -93°; C11-C12-C13-O14 -138°; C12-C13-O14-H34 -163°; C12-C13-C15-C16 -123°; hydrogen bond N19-H···O1 2.14 Å,0.55
3,O1-N2-C4-C5 -67°; C11-C12-C13-O14 63°; C12-C13-O14-H34 165°; C12-C13-C15-C16 -85°,1.25
4,O1-N2-C4-C5 -84°; C11-C12-C13-O14 -173°; C12-C13-O14-H34 -180°; C12-C13-C15-C16 -112°,1.77
5,O1-N2-C4-C5 -86°; C11-C12-C13-O14 -134°; C12-C13-O14-H34 -166°; C12-C13-C15-C16 -121°; hydrogen bond N19-H···O1 2.09 Å,2.14

O=[N+]([O-])[C@H]1C[C@H]2CN[C@H]2CC[C@@H]1[C@@H](O)c1ccc[nH]1

conformer,shape,relative energy (kcal/mol)
1,O1-N2-C4-C5 108°; C11-C12-C13-O14 171°; C12-C13-O14-H34 -46°; C12-C13-C15-C16 88°,0.00
2,O1-N2-C4-C5 -45°; C11-C12-C13-O14 -67°; C12-C13-O14-H34 -84°; C12-C13-C15-C16 64°; hydrogen bond O14-H···O3 2.18 Å,0.45
3,O1-N2-C4-C5 -56°; C11-C12-C13-O14 164°; C12-C13-O14-H34 172°; C12-C13-C15-C16 106°; hydrogen bond N19-H···O3 2.08 Å,0.77
4,O1-N2-C4-C5 111°; C11-C12-C13-O14 -61°; C12-C13-O14-H34 -155°; C12-C13-C15-C16 76°,0.86
5,O1-N2-C4-C5 -56°; C11-C12-C13-O14 165°; C12-C13-O14-H34 172°; C12-C13-C15-C16 103°; hydrogen bond N19-H···O3 2.01 Å,0.94